# Bond dissociation enthalpy by substituent, calculated (gas phase, 298.15 K, machine-learned potential, ±0.5 kcal/mol)

substituent,molecule,product,bond dissociation enthalpy (kcal/mol)
methoxycarbonyl,COC(=O)COC(=O)C(O)CN,COC(=O)COC(=O)[CH]CN + [OH],90.7
methylthio,CSCOC(=O)C(O)CN,CSCOC(=O)[CH]CN + [OH],90.8
cyano,N#CCOC(=O)C(O)CN,N#CCOC(=O)[CH]CN + [OH],91.2
trifluoromethyl,NCC(O)C(=O)OCC(F)(F)F,NC[CH]C(=O)OCC(F)(F)F + [OH],91.3
amino,NCOC(=O)C(O)CN,NC[CH]C(=O)OCN + [OH],91.4
acetamido,CC(=O)NCOC(=O)C(O)CN,CC(=O)NCOC(=O)[CH]CN + [OH],91.6
H,COC(=O)C(O)CN,COC(=O)[CH]CN + [OH],91.8
phenyl,NCC(O)C(=O)OCc1ccccc1,NC[CH]C(=O)OCc1ccccc1 + [OH],91.9
vinyl,C=CCOC(=O)C(O)CN,C=CCOC(=O)[CH]CN + [OH],92.0
tert-butyl,CC(C)(C)COC(=O)C(O)CN,CC(C)(C)COC(=O)[CH]CN + [OH],93.3
methylsulfonyl,CS(=O)(=O)COC(=O)C(O)CN,CS(=O)(=O)COC(=O)[CH]CN + [OH],93.5
benzyl,NCC(O)C(=O)OCCc1ccccc1,NC[CH]C(=O)OCCc1ccccc1 + [OH],93.7

substituent,molecule,product,bond dissociation enthalpy (kcal/mol)
tert-butyl,CC(C)(C)COC(=O)COP(=O)(O)O,CC(C)(C)COC(=O)[CH]OP(=O)(O)O + [H],92.2
trifluoromethyl,O=C(COP(=O)(O)O)OCC(F)(F)F,O=C([CH]OP(=O)(O)O)OCC(F)(F)F + [H],92.3
H,COC(=O)COP(=O)(O)O,COC(=O)[CH]OP(=O)(O)O + [H],92.6
methylthio,CSCOC(=O)COP(=O)(O)O,CSCOC(=O)[CH]OP(=O)(O)O + [H],92.7
methoxycarbonyl,COC(=O)COC(=O)COP(=O)(O)O,COC(=O)COC(=O)[CH]OP(=O)(O)O + [H],92.7
isopropyl,CC(C)COC(=O)COP(=O)(O)O,CC(C)COC(=O)[CH]OP(=O)(O)O + [H],92.7
cyclopropyl,O=C(COP(=O)(O)O)OCC1CC1,O=C([CH]OP(=O)(O)O)OCC1CC1 + [H],92.7

substituent,molecule,product,bond dissociation enthalpy (kcal/mol)
amino,NCOC(=O)NC[N+](=O)[O-],NCO[C]=O + [NH]C[N+](=O)[O-],100.3
methoxy,COCOC(=O)NC[N+](=O)[O-],COCO[C]=O + [NH]C[N+](=O)[O-],100.7
methylthio,CSCOC(=O)NC[N+](=O)[O-],CSCO[C]=O + [NH]C[N+](=O)[O-],100.7
ethyl,CCCOC(=O)NC[N+](=O)[O-],CCCO[C]=O + [NH]C[N+](=O)[O-],101.3
methyl,CCOC(=O)NC[N+](=O)[O-],CCO[C]=O + [NH]C[N+](=O)[O-],101.4
isopropyl,CC(C)COC(=O)NC[N+](=O)[O-],CC(C)CO[C]=O + [NH]C[N+](=O)[O-],101.4
tert-butyl,CC(C)(C)COC(=O)NC[N+](=O)[O-],CC(C)(C)CO[C]=O + [NH]C[N+](=O)[O-],101.6
acetoxy,CC(=O)OCOC(=O)NC[N+](=O)[O-],CC(=O)OCO[C]=O + [NH]C[N+](=O)[O-],102.1
mercapto,O=C(NC[N+](=O)[O-])OCS,O=[C]OCS + [NH]C[N+](=O)[O-],102.2
hydroxy,O=C(NC[N+](=O)[O-])OCO,O=[C]OCO + [NH]C[N+](=O)[O-],102.7
formyl,O=CCOC(=O)NC[N+](=O)[O-],O=[C]OCC=O + [NH]C[N+](=O)[O-],103.0
methylsulfonyl,CS(=O)(=O)COC(=O)NC[N+](=O)[O-],CS(=O)(=O)CO[C]=O + [NH]C[N+](=O)[O-],103.6